Conformers (computed, gas phase, atoms numbered as in the SMILES, hydrogens last, from a machine-learned potential, ±0.1 kcal/mol)

C=C[C@H]1CC[C@@H]1C:

| conformer | shape | energy above the lowest (kcal/mol) |
| --- | --- | --- |
| 1 | C1-C2-C3-C4 131° | 0.00 |
| 2 | C1-C2-C3-C4 133° | 1.74 |
| 3 | C1-C2-C3-C4 7° | 2.15 |

O=C=C(S)Cc1ccccc1:

| conformer | shape | energy above the lowest (kcal/mol) |
| --- | --- | --- |
| 1 | C2-C3-S4-H12 101°; C2-C3-C5-C6 -115°; C3-C5-C6-C7 -111° | 0.00 |
| 2 | C2-C3-S4-H12 -101°; C2-C3-C5-C6 113°; C3-C5-C6-C7 104° | 0.01 |

C[C@]1(O)CC[C@H]2[C@@H](CC[C@H]2[N+](=O)[O-])[C@H]2CCC[C@H]21:

| conformer | shape | energy above the lowest (kcal/mol) |
| --- | --- | --- |
| 1 | C1-C2-O3-H22 -52°; C9-C10-N11-O12 25° | 0.00 |
| 2 | C1-C2-O3-H22 44°; C9-C10-N11-O12 25° | 0.45 |
| 3 | C1-C2-O3-H22 -55°; C9-C10-N11-O12 43° | 1.48 |
| 4 | C1-C2-O3-H22 -170°; C9-C10-N11-O12 -141° | 2.00 |

O=C(O)c1n[nH]cc1CNc1ccnc(Oc2ccoc2)c1:

| conformer | shape | energy above the lowest (kcal/mol) |
| --- | --- | --- |
| 1 | O1-C2-O3-H23 179°; O1-C2-C4-N5 -178°; C7-C8-C9-N10 118°; C8-C9-N10-C11 -65°; C9-N10-C11-C12 160°; hydrogen bond O3-H···N5 2.10 Å; hydrogen bond N10-H···O1 2.18 Å | 0.00 |
| 2 | O1-C2-O3-H23 -179°; O1-C2-C4-N5 177°; C7-C8-C9-N10 -115°; C8-C9-N10-C11 65°; C9-N10-C11-C12 -160°; hydrogen bond O3-H···N5 2.11 Å; hydrogen bond N10-H···O1 2.22 Å | 1.18 |
| 3 | O1-C2-O3-H23 -1°; O1-C2-C4-N5 174°; C7-C8-C9-N10 -113°; C8-C9-N10-C11 66°; C9-N10-C11-C12 -160°; hydrogen bond N10-H···O1 2.22 Å | 1.38 |
| 4 | O1-C2-O3-H23 1°; O1-C2-C4-N5 -175°; C7-C8-C9-N10 114°; C8-C9-N10-C11 -58°; C9-N10-C11-C12 163°; hydrogen bond N10-H···O1 2.24 Å | 3.43 |

CC#C[C@H]1CC[C@H](S)C1:

| conformer | shape | energy above the lowest (kcal/mol) |
| --- | --- | --- |
| 1 | C6-C7-S8-H19 -170° | 0.00 |
| 2 | C6-C7-S8-H19 58° | 0.13 |
| 3 | C6-C7-S8-H19 177° | 0.14 |
| 4 | C6-C7-S8-H19 -62° | 0.16 |
| 5 | C6-C7-S8-H19 -62° | 0.16 |

CC(=O)O/C=C/[C@H]1C[C@H]1CF:

| conformer | shape | energy above the lowest (kcal/mol) |
| --- | --- | --- |
| 1 | C1-C2-O4-C5 -179°; C2-O4-C5-C6 178°; C5-C6-C7-C8 28°; C8-C9-C10-F11 150° | 0.00 |
| 2 | C1-C2-O4-C5 179°; C2-O4-C5-C6 180°; C5-C6-C7-C8 27°; C8-C9-C10-F11 -78° | 0.84 |
| 3 | C1-C2-O4-C5 -178°; C2-O4-C5-C6 -175°; C5-C6-C7-C8 150°; C8-C9-C10-F11 18° | 1.14 |
| 4 | C1-C2-O4-C5 178°; C2-O4-C5-C6 174°; C5-C6-C7-C8 -122°; C8-C9-C10-F11 156° | 1.56 |